Geometry, calculated (gas phase, Å, at the energy minimum):

C[Si](C)(C)[C@@H]1COCC[C@@H]1[C@@H](O)[C@H]1CO[C@@H]2CC[C@H]2C1, C16H30O3Si:

50
C16H30O3Si
C -3.7736 1.9692 2.5493
Si -2.7561 1.3756 1.0883
C -3.5744 -0.1852 0.4623
C -2.8218 2.7322 -0.1967
C -1.0266 0.9691 1.7855
C -0.5988 1.9866 2.8453
O -0.2681 3.2354 2.2605
C 0.8751 3.1089 1.4378
C 0.6528 2.1172 0.3052
C 0.1866 0.7687 0.8556
C -0.0399 -0.2790 -0.2371
O -0.9460 0.2051 -1.2262
C 1.2320 -0.8170 -0.9067
C 2.1974 -1.3960 0.1556
O 3.3638 -2.0427 -0.3517
C 2.9142 -3.0035 -1.2676
C 3.7884 -3.8019 -2.2354
C 2.5556 -3.7251 -3.1982
C 2.1743 -2.4259 -2.4480
C 0.8587 -1.8382 -2.0086
H -4.8236 2.0362 2.2578
H -3.7131 1.2847 3.3979
H -3.4615 2.9577 2.8889
H -3.5913 -0.9524 1.2392
H -4.6110 0.0242 0.1906
H -3.0695 -0.5864 -0.4141
H -3.8640 3.0092 -0.3698
H -2.2954 3.6204 0.1549
H -2.3978 2.4218 -1.1499
H -1.1904 0.0188 2.3152
H 0.2781 1.6078 3.3912
H -1.3854 2.1850 3.5684
H 1.7276 2.7852 2.0501
H 1.0885 4.1039 1.0523
H 1.5864 2.0101 -0.2543
H -0.1010 2.5296 -0.3679
H 0.9895 0.3923 1.5004
H -0.5628 -1.1284 0.2148
H -0.4938 0.8928 -1.7214
H 1.7499 0.0172 -1.3958
H 1.6406 -2.1080 0.7824
H 2.5712 -0.6011 0.7948
H 2.2494 -3.7115 -0.7487
H 4.1507 -4.7772 -1.9227
H 4.6088 -3.1981 -2.6188
H 1.8553 -4.5365 -3.0044
H 2.7516 -3.6573 -4.2640
H 2.8086 -1.6319 -2.8539
H 0.2159 -2.6162 -1.5841
H 0.2949 -1.3453 -2.7984

Rotational constants (GHz): 0.637, 0.155, 0.139

C[Si](C)(C)[C@@H]1COCC[C@@H]1[C@H](O)[C@@H]1CO[C@H]2CC[C@H]2C1, C16H30O3Si:

50
C16H30O3Si
C -0.0202 -1.3719 3.3507
Si 1.3472 -0.1618 2.9508
C 2.8052 -1.1195 2.2524
C 1.9125 0.6274 4.5491
C 0.8775 1.2384 1.7472
C 0.1896 2.3879 2.4825
O -1.1003 2.0094 2.9291
C -1.9476 1.7758 1.8185
C -1.4308 0.6612 0.9227
C 0.0205 0.9074 0.5061
C 0.5853 -0.2485 -0.3185
O 1.9163 0.0337 -0.7472
C -0.2210 -0.5774 -1.5701
C 0.4020 -1.7465 -2.3218
O -0.4662 -2.1842 -3.3537
C -0.5620 -1.2316 -4.3971
C -1.9665 -1.3401 -5.0015
C -2.4300 -0.2563 -3.9987
C -0.9473 0.1682 -3.8627
C -0.3663 0.6033 -2.5286
H -0.3289 -1.9624 2.4876
H 0.3320 -2.0680 4.1150
H -0.8945 -0.8529 3.7438
H 3.1794 -1.8132 3.0080
H 2.5502 -1.7138 1.3735
H 3.6358 -0.4589 1.9914
H 1.0849 1.1128 5.0674
H 2.6922 1.3729 4.3833
H 2.3206 -0.1353 5.2144
H 1.8413 1.6334 1.3967
H 0.7430 2.7019 3.3645
H 0.0962 3.2543 1.8119
H -2.9270 1.5302 2.2239
H -2.0380 2.7034 1.2376
H -1.5131 -0.2914 1.4483
H -2.0754 0.6043 0.0434
H 0.0419 1.7969 -0.1354
H 0.5919 -1.1521 0.3078
H 2.4892 0.0228 0.0219
H -1.2092 -0.9156 -1.2477
H 0.5459 -2.6011 -1.6605
H 1.3751 -1.4602 -2.7334
H 0.3114 -1.3060 -5.0518
H -2.4238 -2.3243 -4.9462
H -1.9876 -0.9747 -6.0269
H -2.8086 -0.7040 -3.0815
H -3.1318 0.4968 -4.3500
H -0.7228 0.9073 -4.6338
H 0.6252 1.0343 -2.6856
H -0.9935 1.3874 -2.0966

Rotational constants (GHz): 0.621, 0.166, 0.147

C[Si](C)(C)[C@@H]1COCC[C@@H]1N, C8H19NOSi:

30
C8H19NOSi
C 2.2462 1.7968 1.0280
Si 0.5229 1.0616 1.0401
C 0.1593 0.3638 2.7326
C -0.6939 2.4151 0.6159
C 0.5143 -0.3410 -0.2317
C 0.4726 0.1616 -1.6704
O 0.5843 -0.8912 -2.6163
C -0.4934 -1.7992 -2.4883
C -0.5123 -2.4462 -1.1144
C -0.5832 -1.3896 -0.0051
N -1.8872 -0.7295 0.1194
H 2.3295 2.6061 1.7552
H 2.9981 1.0463 1.2780
H 2.5000 2.2080 0.0493
H 0.8700 -0.4190 3.0035
H 0.2250 1.1459 3.4907
H -0.8458 -0.0567 2.7644
H -1.7181 2.0492 0.6724
H -0.5874 3.2474 1.3143
H -0.5229 2.8090 -0.3876
H 1.4768 -0.8550 -0.1152
H 1.3042 0.8349 -1.8741
H -0.4560 0.7169 -1.8643
H -0.3635 -2.5432 -3.2712
H -1.4393 -1.2732 -2.6802
H 0.4026 -3.0307 -0.9955
H -1.3598 -3.1323 -1.0378
H -0.4002 -1.8795 0.9535
H -2.6105 -1.4207 0.2759
H -2.1321 -0.2555 -0.7412

Rotational constants (GHz): 1.494, 0.657, 0.576

C[Si](C)(C)[C@@H]1COc2nn[nH]c21, C7H13N3OSi:

25
C7H13N3OSi
C 1.0863 -1.1100 -1.8179
Si -0.2359 -0.9228 -0.5123
C -1.6308 0.1399 -1.1386
C -0.8559 -2.5991 0.0268
C 0.5372 -0.0552 0.9880
C -0.5003 0.3514 2.0956
O -0.9125 1.7273 1.8654
C 0.1015 2.2397 1.1267
N 0.3633 3.4762 0.6840
N 1.4284 3.3771 -0.0891
N 1.7932 2.0726 -0.1327
C 0.9894 1.3264 0.6518
H 0.7089 -1.6789 -2.6688
H 1.4065 -0.1371 -2.1946
H 1.9627 -1.6343 -1.4336
H -2.1126 -0.3232 -2.0011
H -2.3909 0.2928 -0.3714
H -1.2696 1.1235 -1.4431
H -1.6154 -2.5185 0.8057
H -1.3042 -3.1300 -0.8142
H -0.0433 -3.2160 0.4131
H 1.3113 -0.6837 1.4331
H -1.4036 -0.2541 2.0994
H -0.0306 0.3086 3.0790
H 2.6171 1.8273 -0.6509

Rotational constants (GHz): 1.414, 0.649, 0.546

C[Si](C)(C)[C@@H]1CS[C@@H](Cl)C1, C7H15ClSSi:

25
C7H15ClSSi
C -0.8161 1.5631 -1.7447
Si -0.7931 0.7903 -0.0452
C -0.0051 1.9674 1.1748
C -2.5304 0.3790 0.5018
C 0.2043 -0.8076 -0.1273
C 0.2158 -1.5912 1.1846
S 1.6436 -2.7396 1.1058
C 2.3215 -1.9968 -0.3817
Cl 1.9817 -2.9689 -1.8688
C 1.6733 -0.6243 -0.5040
H -1.2294 0.8756 -2.4838
H -1.4269 2.4672 -1.7530
H 0.1876 1.8392 -2.0707
H -0.5780 2.8946 1.2276
H 1.0132 2.2276 0.8834
H 0.0309 1.5472 2.1809
H -2.5379 -0.0618 1.4997
H -2.9991 -0.3315 -0.1808
H -3.1537 1.2738 0.5299
H -0.2521 -1.4412 -0.8959
H 0.3609 -0.9431 2.0493
H -0.6932 -2.1702 1.3285
H 3.4033 -1.9648 -0.3114
H 2.1687 0.0411 0.2088
H 1.8102 -0.2250 -1.5078

Rotational constants (GHz): 1.346, 0.488, 0.428

C[Si](C)(C)[C@@H]1CS[C@@H](/N=C\c2cn[nH]c2)[C@@H]2C[C@@H](Br)[C@H]21, C14H22BrN3SSi:

42
C14H22BrN3SSi
C 1.0898 -1.8638 3.8503
Si 0.1640 -2.1721 2.2605
C 1.3091 -3.0280 1.0504
C -1.3124 -3.2659 2.6069
C -0.4491 -0.5507 1.4969
C -1.3376 -0.8446 0.2764
S -2.0165 0.6041 -0.6140
C -0.5054 1.6140 -0.9143
N -0.9361 2.9096 -1.3820
C -1.0601 3.1194 -2.6380
C -0.8753 2.2298 -3.7806
C -0.6153 2.6745 -5.1012
N -0.5150 1.6714 -5.9588
N -0.7250 0.5763 -5.2024
C -0.9437 0.8501 -3.9034
C 0.1823 1.7144 0.4173
C 1.6121 2.2386 0.6730
C 1.7372 1.1342 1.7523
Br 1.1522 1.7827 3.4940
C 0.6404 0.3678 0.9864
H 1.3882 -2.8171 4.2912
H 0.4755 -1.3319 4.5771
H 1.9912 -1.2716 3.6909
H 0.8191 -3.2495 0.1011
H 1.6545 -3.9747 1.4697
H 2.1930 -2.4235 0.8396
H -1.8318 -3.5557 1.6926
H -0.9977 -4.1811 3.1109
H -2.0309 -2.7621 3.2556
H -1.0403 -0.0121 2.2458
H -2.2340 -1.3955 0.5617
H -0.7901 -1.4597 -0.4422
H 0.1337 1.0972 -1.6426
H -1.3281 4.1381 -2.9112
H -0.4910 3.6878 -5.4449
H -0.7231 -0.3245 -5.6434
H -1.1883 0.0855 -3.1871
H -0.5001 2.1955 1.1187
H 2.2851 2.0157 -0.1571
H 1.7350 3.2696 0.9897
H 2.6964 0.6587 1.9285
H 1.1881 -0.1512 0.1857

Rotational constants (GHz): 0.361, 0.129, 0.106